# Calculated tautomers (gas phase, 298.15 K, ±1.7 kJ/mol)

tautomer A,tautomer B,ΔH (A to B) (kJ/mol),ΔG (A to B) (kJ/mol)
C=C(O)N(C)CC(C)C,CC(=O)N(C)CC(C)C,-101,-104